Enthalpies of isomers (calculated, isolated molecules, 298.15 K)

**C7H11BrO (±1.7 kJ/mol)**

isomer: relative enthalpy (kJ/mol)
CC(=O)[C@@H]1CC[C@@H](Br)C1: 0
O=C[C@H]1CC[C@H](Br)CC1: 8
COC[C@@H]1C[C@H]1/C=C\Br: 214

**C8H15NO (±0.8 kJ/mol)**

C=C[C@@H]1CCC[C@@H](OC)N1: 0
C=C[C@@H]1CCC[C@H](OC)N1: 8

**C8H9ClO (±0.8 kJ/mol)**

C#CC[C@@H]1CC[C@H](Cl)C1=O: 0
C#CC[C@@H]1CC[C@@H](Cl)C1=O: 1

**C10H10ClF3O2S (±3 kJ/mol)**

CS(=O)(=O)C[C@@H](Cl)c1ccc(C(F)(F)F)cc1: 0
CS(=O)(=O)[C@@H](Cl)Cc1ccc(C(F)(F)F)cc1: 8

**C6H12ClNO (±0.8 kJ/mol)**

CC(C)C/C(CCl)=N\O: 0
CC(C)C/C(CCl)=N/O: 3

**C8H11FO (±0.8 kJ/mol)**

C=C/C=C(/C(=O)F)C(C)C: 0
C=C/C=C(\C(=O)F)C(C)C: 6